# Conformers of C=CCC/C(=N\CN(C)C)OC, calculated (gas phase, atoms numbered as in the SMILES, hydrogens last, machine-learned potential, ±0.1 kcal/mol)

| conformer | shape | ΔE (kcal/mol) |
| --- | --- | --- |
| 1 | C1-C2-C3-C4 -111°; C2-C3-C4-C5 66°; C3-C4-C5-N6 -109°; C5-N6-C7-N8 177°; N6-C7-N8-C9 63° | 0.00 |
| 2 | C1-C2-C3-C4 119°; C2-C3-C4-C5 -59°; C3-C4-C5-N6 123°; C5-N6-C7-N8 -73°; N6-C7-N8-C9 -60° | 0.24 |
| 3 | C1-C2-C3-C4 0°; C2-C3-C4-C5 180°; C3-C4-C5-N6 -93°; C5-N6-C7-N8 174°; N6-C7-N8-C9 -62° | 0.51 |